Reaction enthalpies from bond strengths, computed (isolated molecules, 298.15 K, bond dissociation enthalpies in kcal/mol, machine-learned potential, ±0.5 kcal/mol)

CCCC(C)OC + Br -> CBr + CCC(C)OC
Broken: C-C in CCCC(C)OC 89.3, Br-H in Br 87.2
Formed: C-Br in CBr 70.2, C-H in CCC(C)OC 101.4
ΔH = 176.5 - 171.6 = 4.9 kcal/mol